Bonds broken and formed, computed (gas phase, 298.15 K, bond dissociation enthalpies in kJ/mol, ±2 kJ/mol):

CC(=O)C=CC=C=O + F -> O=C=CC=CF + CC=O; broken C-C in CC(=O)C=CC=C=O 416, F-H in F 570; formed C-F in O=C=CC=CF 522, C-H in CC=O 373; ΔH 986 - 895 = 91 kJ/mol

CC(=O)CC=CC=C=O + S -> CC(=O)CS + C=CC=C=O; broken C-C in CC(=O)CC=CC=C=O 403, S-H in S 380; formed C-S in CC(=O)CS 286, C-H in C=CC=C=O 470; ΔH 783 - 756 = 27 kJ/mol

CC=CC=C=O + Br -> CC=CBr + C=C=O; broken C-C in CC=CC=C=O 448, Br-H in Br 365; formed C-Br in CC=CBr 339, C-H in C=C=O 443; ΔH 813 - 782 = 31 kJ/mol